**Bond lengths and angles of O=C(Nc1ccsn1)[C@@H]1CCCCO[C@@H]2CNCN[C@H]21 (calculated, isolated molecules, atoms numbered as in the SMILES, hydrogens last)**

bond: length (Å)
O1=C2: 1.218
C2-N3: 1.370
N3-C4: 1.392
C4:C5: 1.422
C5:C6: 1.367
C6:S7: 1.697
S7:N8: 1.643
C2-C9: 1.519
C9-C10: 1.551
C10-C11: 1.532
C11-C12: 1.525
C12-C13: 1.519
C13-O14: 1.417
O14-C15: 1.418
C15-C16: 1.525
C16-N17: 1.457
N17-C18: 1.443
C18-N19: 1.464
N19-C20: 1.464
N8:C4: 1.318
C20-C9: 1.530
C20-C15: 1.530
N3-H21: 1.006
C5-H22: 1.075
C6-H23: 1.077
C9-H24: 1.095
C10-H25: 1.087
C10-H26: 1.092
C11-H27: 1.093
C11-H28: 1.093
C12-H29: 1.092
C12-H30: 1.093
C13-H31: 1.096
C13-H32: 1.090
C15-H33: 1.095
C16-H34: 1.093
C16-H35: 1.090
N17-H36: 1.013
C18-H37: 1.088
C18-H38: 1.099
N19-H39: 1.014
C20-H40: 1.101

angle: value (degrees)
O1-C2-N3: 123.0
O1-C2-C9: 123.4
N3-C2-C9: 113.6
C2-N3-C4: 127.1
N3-C4-C5: 126.5
N3-C4-N8: 116.5
C5-C4-N8: 117.0
C4-C5-C6: 109.0
C5-C6-S7: 109.8
C6-S7-N8: 95.3
S7-N8-C4: 109.0
C2-C9-C10: 107.4
C2-C9-C20: 109.8
C10-C9-C20: 113.6